Isomers, computed (isolated molecules, 298.15 K)

C11H14O2 (±0.02 eV):

| isomer | ΔH relative to the lowest isomer listed (eV) |
| --- | --- |
| COC(=O)c1cccc(C(C)C)c1 | 0.000 |
| CCCOC(=O)Cc1ccccc1 | 0.079 |
| CC(=O)[C@H](O)Cc1ccc(C)cc1 | 0.301 |
| OCC/C=C/OCc1ccccc1 | 1.576 |
| O=C(O)/C=C/C=C/C=C/C1CCC1 | 1.896 |
| CO[C@H]1C=CCC[C@@H]1c1ccco1 | 1.969 |
| c1coc([C@H]2CC[C@@H]([C@H]3CO3)C2)c1 | 2.270 |
| COC[C@H]1C[C@@H]1Oc1ccccc1 | 2.288 |

C4H6ClNO4 (±0.02 eV):

| isomer | ΔH relative to the lowest isomer listed (eV) |
| --- | --- |
| O=C(O)CNC(=O)OCCl | 0.000 |
| COC(=O)N[C@H](Cl)C(=O)O | 0.050 |
| N[C@H](Cl)C(=O)OCC(=O)O | 0.317 |
| NC(=O)COC(=O)OCCl | 0.335 |
| NC(=O)COC(=O)[C@H](O)Cl | 0.351 |
| NC(=O)[C@H](O)C(=O)OCCl | 0.413 |
| N[C@H](C(=O)O)C(=O)OCCl | 0.494 |
| O=C(O)C[C@H](NCl)C(=O)O | 0.904 |
| CC(=O)O[C@H](NCl)C(=O)O | 1.335 |

C11H12O3 (±0.01 eV):

| isomer | ΔH relative to the lowest isomer listed (eV) |
| --- | --- |
| CC(=O)C[C@H](C=O)/C=C/c1ccco1 | 0.000 |
| CC(=O)C[C@H](C=O)/C=C\c1ccco1 | 0.045 |

C16H25N2O4PS (±0.04 eV):

| isomer | ΔH relative to the lowest isomer listed (eV) |
| --- | --- |
| CCc1ccnc(N)c1O[C@]1(CCO)OC[C@H]([P@](C)CC=O)CS1 | 0.000 |
| CO[C@]1(S(=O)(=O)NC2(CO)CCC2)Cc2cncc(P(C)C)c2C1 | 0.734 |

C11H20N6O (±0.012 eV):

| isomer | ΔH relative to the lowest isomer listed (eV) |
| --- | --- |
| C[C@H](C(=O)N[C@@H]1CCNC1)C(C)(C)n1ncnn1 | 0.000 |
| C[C@H](C(=O)N[C@H]1CCNC1)C(C)(C)n1ncnn1 | 0.103 |

C4H7BrS (±0.013 eV):

| isomer | ΔH relative to the lowest isomer listed (eV) |
| --- | --- |
| CCC(=S)CBr | 0.000 |
| SC/C=C/CBr | 0.075 |
| C=CCSCBr | 0.188 |
| CSC/C=C\Br | 0.191 |
| CS[C@H]1C[C@@H]1Br | 0.521 |

C7H13N3O2 (±0.01 eV):

| isomer | ΔH relative to the lowest isomer listed (eV) |
| --- | --- |
| CC(=O)NC/C=N/CNC(C)=O | 0.000 |
| CC(=O)NC/C=N\CNC(C)=O | 0.094 |

C7H12FP (±0.008 eV):

| isomer | ΔH relative to the lowest isomer listed (eV) |
| --- | --- |
| CP(C)/C=C/[C@H]1C[C@@H]1F | 0.000 |
| CP(C)/C=C\[C@H]1C[C@@H]1F | 0.012 |
| CP(C)/C=C\[C@H]1C[C@H]1F | 0.020 |
| CP(C)/C=C/[C@H]1C[C@H]1F | 0.020 |